## Calculated enthalpies of homolysis (gas phase, 298.15 K, some bonds left out, ±0.5 kcal/mol)

### NC(=O)c1nncc2nn[nH]c12

bond: radicals formed; enthalpy of homolysis (kcal/mol)
- C-N: amino radical, [NH2] + O=[C]c1nncc2nn[nH]c12; 109.4
- C-C: N[C]=O + [c]1nncc2nn[nH]c12; 104.7
- N-H: [NH]C(=O)c1nncc2nn[nH]c12 + hydrogen atom, [H]; 118.3
- C-H: NC(=O)c1nn[c]c2nn[nH]c12 + hydrogen atom, [H]; 110.0
- N-H: NC(=O)c1nncc2c1[N]N=N2 + hydrogen atom, [H]; 120.8

### NC(=O)c1nnco1

- C-N: amino radical, [NH2] + O=[C]c1nnco1; 104.9
- C-C: N[C]=O + [c]1nnco1; 108.7
- N-H: [NH]C(=O)c1nnco1 + hydrogen atom, [H]; 116.8
- C-H: NC(=O)c1nn[c]o1 + hydrogen atom, [H]; 121.9

### NC(=O)c1nncs1

- C-N: amino radical, [NH2] + O=[C]c1nncs1; 104.8
- C-C: N[C]=O + [c]1nncs1; 104.4
- N-H: [NH]C(=O)c1nncs1 + hydrogen atom, [H]; 117.0
- C-H: NC(=O)c1nn[c]s1 + hydrogen atom, [H]; 114.4

### NC(=O)c1nnnc2c(Sc3ccccc3)cccc12

- C-S: NC(=O)c1nnnc2[c]cccc12 + [S]c1ccccc1; 83.8
- C-S: NC(=O)c1nnnc2c([S])cccc12 + phenyl radical, [c]1ccccc1; 84.7
- N-H: [NH]C(=O)c1nnnc2c(Sc3ccccc3)cccc12 + hydrogen atom, [H]; 117.8
- C-H: NC(=O)c1nnnc2c(Sc3[c]cccc3)cccc12 + hydrogen atom, [H]; 113.7
- C-H: NC(=O)c1nnnc2c(Sc3c[c]ccc3)cccc12 + hydrogen atom, [H]; 112.8
- C-H: NC(=O)c1nnnc2c(Sc3cc[c]cc3)cccc12 + hydrogen atom, [H]; 113.0
- C-H: NC(=O)c1nnnc2c(Sc3ccccc3)[c]ccc12 + hydrogen atom, [H]; 113.4
- C-H: NC(=O)c1nnnc2c(Sc3ccccc3)c[c]cc12 + hydrogen atom, [H]; 112.4
- C-H: NC(=O)c1nnnc2c(Sc3ccccc3)cc[c]c12 + hydrogen atom, [H]; 114.4

### NC(=O)c1nnno1

- C-N: amino radical, [NH2] + O=[C]c1nnno1; 106.2
- N-H: [NH]C(=O)c1nnno1 + hydrogen atom, [H]; 117.6

### NC(=O)c1nnon1

- C-N: amino radical, [NH2] + O=[C]c1nnon1; 103.4
- C-C: N[C]=O + [c]1nnon1; 107.5
- N-H: [NH]C(=O)c1nnon1 + hydrogen atom, [H]; 115.7

### NC(=O)c1nonc1Br

- C-N: amino radical, [NH2] + O=[C]c1nonc1Br; 103.6
- C-C: N[C]=O + Brc1[c]non1; 107.2
- C-Br: NC(=O)c1[c]non1 + bromine atom, [Br]; 83.7
- N-H: [NH]C(=O)c1nonc1Br + hydrogen atom, [H]; 116.4

### NC(=O)c1nsc(Cl)n1

- C-N: amino radical, [NH2] + O=[C]c1nsc(Cl)n1; 103.4
- C-C: N[C]=O + Clc1n[c]ns1; 100.4
- C-Cl: NC(=O)c1n[c]sn1 + chlorine atom, [Cl]; 93.9
- N-H: [NH]C(=O)c1nsc(Cl)n1 + hydrogen atom, [H]; 115.7